Bond strengths (computed, isolated molecules, 298.15 K, machine-learned potential, ±1.8 kJ/mol)

O=Cc1cncs1:

| bond | radicals formed | bond dissociation enthalpy (kJ/mol) |
| --- | --- | --- |
| C-C | formyl radical, [CH]=O + [c]1cncs1 | 435.9 |
| C-H | O=[C]c1cncs1 + hydrogen atom, [H] | 378.2 |
| C-H | O=Cc1[c]ncs1 + hydrogen atom, [H] | 478.8 |
| C-H | O=Cc1cn[c]s1 + hydrogen atom, [H] | 468.0 |

OB(O)c1cncs1:

| bond | radicals formed | bond dissociation enthalpy (kJ/mol) |
| --- | --- | --- |
| B-O | hydroxyl radical, [OH] + O[B]c1cncs1 | 617.0 |
| C-B | O[B]O + [c]1cncs1 | 531.6 |
| O-H | [O]B(O)c1cncs1 + hydrogen atom, [H] | 486.3 |
| C-H | OB(O)c1[c]ncs1 + hydrogen atom, [H] | 471.0 |
| C-H | OB(O)c1cn[c]s1 + hydrogen atom, [H] | 467.7 |

OCCc1cncs1:

| bond | radicals formed | bond dissociation enthalpy (kJ/mol) |
| --- | --- | --- |
| C-O | hydroxyl radical, [OH] + [CH2]Cc1cncs1 | 398.9 |
| C-C | [CH2]O + [CH2]c1cncs1 | 309.2 |
| C-C | [CH2]CO + [c]1cncs1 | 460.6 |
| O-H | [O]CCc1cncs1 + hydrogen atom, [H] | 442.6 |
| C-H | O[CH]Cc1cncs1 + hydrogen atom, [H] | 398.7 |
| C-H | OC[CH]c1cncs1 + hydrogen atom, [H] | 369.9 |
| C-H | OCCc1[c]ncs1 + hydrogen atom, [H] | 479.3 |
| C-H | OCCc1cn[c]s1 + hydrogen atom, [H] | 465.1 |

OCc1cncs1:

| bond | radicals formed | bond dissociation enthalpy (kJ/mol) |
| --- | --- | --- |
| C-O | hydroxyl radical, [OH] + [CH2]c1cncs1 | 333.3 |
| C-C | [CH2]O + [c]1cncs1 | 439.7 |
| O-H | [O]Cc1cncs1 + hydrogen atom, [H] | 445.7 |
| C-H | O[CH]c1cncs1 + hydrogen atom, [H] | 350.3 |
| C-H | OCc1[c]ncs1 + hydrogen atom, [H] | 478.7 |
| C-H | OCc1cn[c]s1 + hydrogen atom, [H] | 465.5 |

Oc1cncs1:

| bond | radicals formed | bond dissociation enthalpy (kJ/mol) |
| --- | --- | --- |
| C-O | hydroxyl radical, [OH] + [c]1cncs1 | 462.1 |
| O-H | [O]c1cncs1 + hydrogen atom, [H] | 304.3 |
| C-H | Oc1[c]ncs1 + hydrogen atom, [H] | 480.5 |
| C-H | Oc1cn[c]s1 + hydrogen atom, [H] | 463.1 |

Sc1cncs1:

| bond | radicals formed | bond dissociation enthalpy (kJ/mol) |
| --- | --- | --- |
| C-S | sulfanyl radical, [SH] + [c]1cncs1 | 386.1 |
| S-H | [S]c1cncs1 + hydrogen atom, [H] | 317.4 |
| C-H | Sc1[c]ncs1 + hydrogen atom, [H] | 482.1 |
| C-H | Sc1cn[c]s1 + hydrogen atom, [H] | 461.9 |

[SiH3]c1cncs1:

| bond | radicals formed | bond dissociation enthalpy (kJ/mol) |
| --- | --- | --- |
| C-Si | [SiH3] + [c]1cncs1 | 450.7 |
| Si-H | [SiH2]c1cncs1 + hydrogen atom, [H] | 379.5 |
| C-H | [SiH3]c1[c]ncs1 + hydrogen atom, [H] | 477.3 |
| C-H | [SiH3]c1cn[c]s1 + hydrogen atom, [H] | 467.4 |

C#Cc1ccc(C#C)s1:

| bond | radicals formed | bond dissociation enthalpy (kJ/mol) |
| --- | --- | --- |
| C-C | [C]#C + C#Cc1cc[c]s1 | 602.6 |
| C-H | [C]#Cc1ccc(C#C)s1 + hydrogen atom, [H] | 527.9 |
| C-H | C#Cc1[c]cc(C#C)s1 + hydrogen atom, [H] | 488.6 |